## Calculated electron affinities of radicals (gas phase, 298.15 K, from a machine-learned potential, ±3 kJ/mol)

radical: anion, electron affinity (kJ/mol)
- [CH2]C(=O)Oc1cccc2ccc(C(N)=O)cc12: [CH2-]C(=O)Oc1cccc2ccc(C(N)=O)cc12, 247.9
- CC(=O)Oc1cccc2ccc(C([NH])=O)cc12: CC(=O)Oc1cccc2ccc(C([NH-])=O)cc12, 311.1
- CS(=O)(=O)C(c1nnns1)C(n1ncnc1C(F)=N[O])[N+](=O)[O-]: CS(=O)(=O)C(c1nnns1)C(n1ncnc1C(F)=N[O-])[N+](=O)[O-], 341.3
- [CH2]S(=O)(=O)C(c1nnns1)C(n1ncnc1C(F)=NO)[N+](=O)[O-]: [CH2-]S(=O)(=O)C(c1nnns1)C(n1ncnc1C(F)=NO)[N+](=O)[O-], 344.0
- [C]#Cc1ccc(B(OCc2ccncc2)OC(=O)O)c(C)n1: [C-]#Cc1ccc(B(OCc2ccncc2)OC(=O)O)c(C)n1, 348.0
- N#Cc1cncc(C([NH])=O)c1: N#Cc1cncc(C([NH-])=O)c1, 358.5
- CS(=O)(=O)[C](c1nnns1)C(n1ncnc1C(F)=NO)[N+](=O)[O-]: CS(=O)(=O)[C-](c1nnns1)C(n1ncnc1C(F)=NO)[N+](=O)[O-], 391.4
- C#Cc1ccc(B(OCc2ccncc2)OC([O])=O)c(C)n1: C#Cc1ccc(B(OCc2ccncc2)OC(=O)[O-])c(C)n1, 435.7